## Calculated bond strengths of O=CCNCCO (gas phase, 298.15 K, ±0.019 eV)

bond,radicals formed,bond dissociation enthalpy (eV)
C-C,[CH]=O + [CH2]NCCO,3.245
C-N,[CH2]C=O + [NH]CCO,3.239
C-N,[NH]CC=O + [CH2]CO,3.640
C-C,[CH2]NCC=O + [CH2]O,3.456
C-O,[CH2]CNCC=O + [OH],4.125
C-H,O=[C]CNCCO + [H],3.798
C-H,O=C[CH]NCCO + [H],3.195
N-H,O=CC[N]CCO + [H],4.156
C-H,O=CCN[CH]CO + [H],3.949
C-H,O=CCNC[CH]O + [H],4.069
O-H,[O]CCNCC=O + [H],4.586